Reaction energies (computed, gas phase, 298.15 K, ±0.8 kcal/mol):

reaction: type; ΔH (kcal/mol)
- COCCC(O)(OC)c1ccc(Cl)cc1 + chlorine, ClCl ⇌ COCCC(O)(OC)c1ccc(Cl)cc1Cl + hydrogen chloride, Cl: chlorination of the aromatic ring; -25.3
- COCCC(O)(OC)c1ccc(F)cc1 + nitric acid, O[N+](=O)[O-] ⇌ COCCC(O)(OC)c1ccc(F)cc1[N+](=O)[O-] + water, O: nitration of the aromatic ring with nitric acid; -25.0
- COCCC(O)OC + chlorine, ClCl ⇌ COC(O)CCOCCl + hydrogen chloride, Cl: chlorination of a saturated carbon; -29.2
- COc1ccc(C(C)(O)OC)cc1 + chlorine, ClCl ⇌ COC(C)(O)c1ccc(OCCl)cc1 + hydrogen chloride, Cl: chlorination of a saturated carbon; -30.2